**Calculated conformers of N#C/C=C\[C@@H]1C[C@H]1C(N)=O (isolated molecules, atoms numbered as in the SMILES, hydrogens last, ±0.1 kcal/mol)**

conformer: shape | energy above the lowest (kcal/mol)
1: C3-C4-C5-C6 111°; C6-C7-C8-N9 -167°; C7-C8-N9-H17 -170° | 0.00
2: C3-C4-C5-C6 39°; C6-C7-C8-N9 -146°; C7-C8-N9-H17 10° | 1.63